Calculated enthalpies of homolysis (isolated molecules, 298.15 K, from a machine-learned potential, ±0.02 eV):

C=CC1CCOC1NO

bond	radicals formed	enthalpy of homolysis (eV)
C-C	vinyl radical, [CH]=C + ONC1[CH]CCO1	4.299
C-N	C=CC1[CH]OCC1 + [NH]O	3.041
N-O	C=CC1CCOC1[NH] + hydroxyl radical, [OH]	2.781
C-H	[CH]=CC1CCOC1NO + hydrogen atom, [H]	4.847
C-H	C=[C]C1CCOC1NO + hydrogen atom, [H]	4.702
C-H	C=C[C]1CCOC1NO + hydrogen atom, [H]	3.592
C-H	C=CC1[CH]COC1NO + hydrogen atom, [H]	4.293
C-H	C=CC1C[CH]OC1NO + hydrogen atom, [H]	4.111
C-H	C=CC1CCO[C]1NO + hydrogen atom, [H]	4.000
N-H	C=CC1CCOC1[N]O + hydrogen atom, [H]	3.625
O-H	C=CC1CCOC1N[O] + hydrogen atom, [H]	3.310

C=CC1CCOCS1

bond	radicals formed	enthalpy of homolysis (eV)
C-C	vinyl radical, [CH]=C + [CH]1CCOCS1	4.091
C-H	[CH]=CC1CCOCS1 + hydrogen atom, [H]	4.831
C-H	C=[C]C1CCOCS1 + hydrogen atom, [H]	4.734
C-H	C=C[C]1CCOCS1 + hydrogen atom, [H]	3.518
C-H	C=CC1[CH]COCS1 + hydrogen atom, [H]	4.380
C-H	C=CC1C[CH]OCS1 + hydrogen atom, [H]	4.192
C-H	C=CC1CCO[CH]S1 + hydrogen atom, [H]	4.003